Calculated positions (Å) and forces (kcal/mol/Å, ±0.2), distorted molecules. Atoms in the order of the SMILES, hydrogens last

O=C(C[C@H]1CO1)C[C@@H](O)c1ccc(F)cc1

Energy above the relaxed shape: 28.5 kcal/mol

atom x y z Fx Fy Fz
O1 -2.604 0.338 0.133 -303.9 -235.6 54.1
C2 -1.768 0.988 -0.019 350.8 271.6 -64.9
C3 -1.305 1.580 -1.422 -17.3 -16.8 6.6
C4 0.022 1.033 -1.883 -5.0 -0.9 5.0
C5 0.854 1.777 -2.825 0.4 -0.3 0.5
O6 1.185 1.736 -1.433 0.6 0.1 -0.2
C7 -0.771 1.506 1.111 -23.6 -17.8 3.5
C8 -0.502 0.348 2.083 6.9 5.5 1.7
O9 -1.686 -0.060 2.726 -3.9 -0.7 -1.9
C10 0.213 -0.791 1.375 -0.4 0.3 0.4
C11 1.474 -0.575 0.815 -0.3 -0.9 -0.2
C12 2.137 -1.586 0.131 -0.7 0.2 0.7
C13 1.519 -2.820 0.019 0.0 0.3 0.2
F14 2.152 -3.804 -0.644 0.0 -0.1 0.0
C15 0.277 -3.073 0.568 0.0 0.6 -0.2
C16 -0.372 -2.047 1.250 1.2 -0.1 -0.9
H17 -2.097 1.273 -2.104 0.9 2.1 -7.6
H18 -1.238 2.669 -1.405 -2.3 -1.4 5.3
H19 0.131 -0.047 -1.848 0.7 0.0 -0.6
H20 1.540 1.243 -3.468 -0.1 0.2 -0.2
H21 0.509 2.739 -3.183 0.0 -0.1 0.0
H22 0.160 1.921 0.730 -4.2 -2.7 -7.7
H23 -1.297 2.297 1.652 0.1 -0.1 0.4
H24 0.152 0.723 2.873 0.3 -1.6 1.2
H25 -2.354 -0.142 2.034 0.4 -1.2 4.9
H26 1.946 0.394 0.897 0.1 0.4 0.0
H27 3.111 -1.429 -0.306 0.3 0.0 -0.3
H28 -0.166 -4.051 0.463 -0.2 -0.6 0.0
H29 -1.336 -2.229 1.698 -0.7 -0.3 0.5

Br/N=C\C=C\c1ccccc1

Energy above the relaxed shape: 12.7 kcal/mol

atom x y z Fx Fy Fz
Br1 1.868 0.422 4.739 -31.0 -32.7 -14.1
N2 0.382 -1.259 4.349 17.4 22.5 -2.9
C3 -0.063 -1.331 3.146 15.2 13.4 13.9
C4 0.212 -0.527 1.976 -0.9 0.1 -3.3
C5 -0.394 -0.808 0.807 -0.5 -0.8 0.6
C6 -0.224 -0.095 -0.457 0.2 0.1 0.4
C7 0.630 1.005 -0.597 0.0 0.3 -0.7
C8 0.756 1.646 -1.819 0.1 0.4 0.1
C9 0.032 1.203 -2.925 0.2 0.0 0.4
C10 -0.819 0.112 -2.798 -0.4 -0.1 -0.2
C11 -0.944 -0.531 -1.573 -0.2 -0.3 -0.1
H12 -0.768 -2.153 3.023 -1.5 -2.9 2.5
H13 0.908 0.292 2.078 0.9 -0.1 3.1
H14 -1.083 -1.646 0.779 0.2 0.4 -0.2
H15 1.198 1.364 0.250 0.2 0.1 0.4
H16 1.418 2.495 -1.914 -0.1 -0.3 0.2
H17 0.132 1.706 -3.875 0.0 0.0 -0.1
H18 -1.385 -0.237 -3.651 0.1 -0.1 0.2
H19 -1.607 -1.381 -1.474 0.1 0.1 -0.1

Nc1ccc(/C=C/C(=O)OCC(=O)O)cc1

Energy above the relaxed shape: 140.9 kcal/mol

atom x y z Fx Fy Fz
N1 -4.746 2.281 2.343 10.2 -171.2 -38.9
C2 -3.478 1.808 1.564 -123.8 -34.4 60.4
C3 -2.617 2.725 1.254 160.2 -84.3 -60.4
C4 -1.274 2.287 0.725 -82.0 21.7 -6.2
C5 -1.160 0.999 0.337 54.6 -61.3 6.7
C6 0.151 0.543 -0.265 -94.9 210.4 43.8
C7 0.418 -0.608 -0.535 97.5 -295.6 -25.4
C8 1.815 -0.880 -1.161 -66.0 -30.7 -2.4
O9 2.543 -0.054 -1.530 56.3 82.5 -12.7
O10 2.100 -2.153 -1.512 -116.9 -7.8 81.0
C11 3.275 -2.419 -1.972 87.2 -154.4 -26.5
C12 4.488 -2.328 -1.034 -84.8 73.2 113.1
O13 4.275 -1.983 0.160 15.3 -40.3 -61.9
O14 5.649 -2.265 -1.566 58.1 -24.8 -39.1
C15 -2.076 -0.035 0.688 -83.3 307.9 84.8
C16 -3.266 0.435 1.294 -1.8 -40.6 6.2
H17 -4.819 3.230 2.178 -30.0 45.7 -16.8
H18 -5.647 1.466 2.101 76.8 95.0 16.0
H19 -2.628 3.678 1.348 -24.1 140.2 24.6
H20 -0.545 2.972 0.320 -0.2 9.5 11.5
H21 0.814 1.331 -0.582 5.9 3.8 -1.1
H22 -0.030 -1.655 -0.133 10.6 66.1 -26.9
H23 3.182 -3.661 -2.329 13.5 79.0 20.0
H24 3.475 -1.900 -2.817 23.4 37.5 -64.2
H25 6.382 -2.321 -0.920 -21.1 7.0 -2.6
H26 -1.967 -0.884 0.435 33.6 -255.0 -70.3
H27 -4.073 -0.289 1.630 25.6 20.9 -12.7

O=C(O)[C@H]([SiH3])CCCO

Energy above the relaxed shape: 216.5 kcal/mol

atom x y z Fx Fy Fz
O1 -2.409 0.465 -0.986 79.6 -31.8 168.2
C2 -1.958 0.074 0.430 -187.3 27.2 -251.4
O3 -2.938 -0.571 0.992 251.5 56.0 148.6
C4 -0.733 0.205 1.050 76.6 -51.9 -6.5
Si5 -0.510 1.701 2.096 -130.7 -95.9 69.4
C6 0.397 0.152 0.021 -107.1 45.6 -160.2
C7 0.640 -1.078 -0.952 -98.0 97.5 1.6
C8 1.706 -0.878 -1.903 -159.5 14.2 -161.4
O9 2.724 -0.762 -1.237 309.1 76.4 65.4
H10 -3.698 -0.841 0.794 -213.1 -55.3 -98.1
H11 -0.590 -0.776 1.513 -6.3 6.1 27.2
H12 0.600 1.604 2.760 98.7 -4.7 54.7
H13 -1.756 1.524 3.145 35.7 15.1 -27.8
H14 -0.625 2.670 1.273 -10.1 105.0 -77.2
H15 0.158 1.024 -0.832 9.4 -39.1 52.4
H16 1.244 0.452 0.388 113.2 30.0 56.4
H17 0.841 -1.752 -0.285 33.9 -112.5 73.8
H18 -0.269 -1.329 -1.483 -7.8 0.9 1.2
H19 1.684 -1.753 -2.525 0.6 -19.0 -22.5
H20 1.422 -0.004 -2.620 8.1 -21.5 24.6
H21 3.822 -0.312 -1.984 -96.5 -42.1 61.6

C[S@](=O)C(=O)[C@H]1CO1

Energy above the relaxed shape: 34.0 kcal/mol

atom x y z Fx Fy Fz
C1 -2.285 0.148 -0.688 -9.3 -9.3 83.4
S2 -0.596 0.384 -1.093 2.2 -64.4 -30.4
O3 -0.236 -1.018 -1.568 12.5 30.1 4.3
C4 -0.056 0.562 0.578 37.3 -6.9 40.1
O5 -0.777 0.949 1.452 -11.1 6.6 8.1
C6 1.409 0.284 0.823 -19.0 50.7 -15.6
C7 2.097 -0.823 0.355 57.6 -63.6 -80.9
O8 2.171 0.473 -0.430 -7.0 -25.1 45.2
H9 -2.612 0.052 -1.686 -33.9 -16.7 -15.1
H10 -2.528 1.104 -0.270 -19.6 16.9 -0.8
H11 -2.601 -0.625 0.266 29.0 38.0 -77.1
H12 1.885 0.737 1.651 -5.1 21.1 20.7
H13 3.118 -1.150 0.739 -38.1 15.6 -2.7
H14 1.598 -1.547 -0.317 4.5 6.9 20.7

C#CC/C=C\C=N\Cl

Energy above the relaxed shape: 7.1 kcal/mol

atom x y z Fx Fy Fz
C1 -2.489 1.353 -1.754 -47.6 13.1 -57.9
C2 -1.733 1.248 -0.867 68.8 -25.2 80.3
C3 -0.778 0.969 0.235 9.0 18.9 -2.8
C4 0.663 0.772 -0.292 -75.7 48.7 -6.6
C5 1.389 -0.272 -0.026 81.4 -26.2 -14.1
C6 1.090 -1.407 0.805 14.6 -11.6 -2.7
N7 2.002 -2.319 0.975 -22.3 13.7 2.6
Cl8 1.394 -3.579 2.010 4.7 -0.5 -2.1
H9 -3.142 1.545 -2.547 -10.3 0.7 -11.3
H10 -1.101 0.105 0.839 -0.2 12.4 -7.0
H11 -0.771 1.886 0.877 -0.2 -18.8 -5.3
H12 0.958 1.587 -0.968 6.6 -13.9 9.1
H13 2.415 -0.268 -0.464 -19.4 -5.7 9.4
H14 0.114 -1.475 1.238 -9.4 -5.4 8.5